Calculated enthalpies of homolysis (gas phase, 298.15 K, some bonds left out, machine-learned potential, ±0.02 eV)

NC1CC(F)NCN1

bond: radicals formed; enthalpy of homolysis (eV)
C-N: [NH2] + FC1C[CH]NCN1; 3.766
C-H: N[C]1CC(F)NCN1 + [H]; 3.973
C-H: NC1CC(F)N[CH]N1 + [H]; 4.085
N-H: NC1CC(F)NC[N]1 + [H]; 4.226
C-H: NC1C[C](F)NCN1 + [H]; 4.268
N-H: NC1CC(F)[N]CN1 + [H]; 4.327
C-H: NC1[CH]C(F)NCN1 + [H]; 4.412
N-H: [NH]C1CC(F)NCN1 + [H]; 4.415
C-F: NC1C[CH]NCN1 + [F]; 4.948

NC1CC(O)OCS1

C-N: [NH2] + OC1C[CH]SCO1; 3.587
C-H: N[C]1CC(O)OCS1 + [H]; 3.891
C-H: NC1CC(O)O[CH]S1 + [H]; 4.024
C-H: NC1C[C](O)OCS1 + [H]; 4.099
C-O: NC1C[CH]OCS1 + [OH]; 4.323
N-H: [NH]C1CC(O)OCS1 + [H]; 4.380
C-H: NC1[CH]C(O)OCS1 + [H]; 4.388
O-H: NC1CC([O])OCS1 + [H]; 4.594

NC1CC(OCC2CCCCN2)NN1

N-H: NC1CC(OCC2CCCCN2)N[N]1 + [H]; 3.443
N-H: NC1CC(OCC2CCCCN2)[N]N1 + [H]; 3.471
C-C: [CH2]OC1CC(N)NN1 + [CH]1CCCCN1; 3.515
C-O: NC1CC([O])NN1 + [CH2]C1CCCCN1; 3.694
C-O: NC1C[CH]NN1 + [O]CC1CCCCN1; 3.700
C-N: [NH2] + [CH]1CC(OCC2CCCCN2)NN1; 3.787
C-H: N[C]1CC(OCC2CCCCN2)NN1 + [H]; 4.011
C-H: NC1CC(OC[C]2CCCCN2)NN1 + [H]; 4.048
C-H: NC1CC(OCC2CCC[CH]N2)NN1 + [H]; 4.059
C-H: NC1C[C](OCC2CCCCN2)NN1 + [H]; 4.199
N-H: NC1CC(OCC2CCCC[N]2)NN1 + [H]; 4.215
C-H: NC1CC(O[CH]C2CCCCN2)NN1 + [H]; 4.226
C-H: NC1CC(OCC2C[CH]CCN2)NN1 + [H]; 4.370
C-H: NC1CC(OCC2CC[CH]CN2)NN1 + [H]; 4.425
C-H: NC1CC(OCC2[CH]CCCN2)NN1 + [H]; 4.426
N-H: [NH]C1CC(OCC2CCCCN2)NN1 + [H]; 4.477
C-H: NC1[CH]C(OCC2CCCCN2)NN1 + [H]; 4.492

NC1CC1CCO

C-C: [CH2]C1CC1N + [CH2]O; 3.651
N-H: [NH]C1CC1CCO + [H]; 4.121
C-O: [CH2]CC1CC1N + [OH]; 4.125
C-H: NC1CC1[CH]CO + [H]; 4.144
C-N: [NH2] + OCCC1[CH]C1; 4.165
C-H: N[C]1CC1CCO + [H]; 4.320
C-C: NC1[CH]C1 + [CH2]CO; 4.332
C-H: NC1C[C]1CCO + [H]; 4.495
O-H: NC1CC1CC[O] + [H]; 4.586
C-H: NC1[CH]C1CCO + [H]; 4.700